Calculated positions (Å) and forces (kJ/mol/Å, ±0.9), one bond to hydrogen stretched or pressed. Atoms in the order of the SMILES, hydrogens last

molecule	bond	relaxed length (Å)	length (Å)	force on H, away from its neighbour (kJ/mol/Å)	energy above the relaxed shape (kJ/mol)
C=C(C)C[C@@H](CC(C)=O)OC(C)=O	C3–H16	1.087	1.304	-385.1	51.3
C=C(C)/C=C\C=C/O	C1–H10	1.080	1.189	-270.3	16.2

C=C(C)C[C@@H](CC(C)=O)OC(C)=O:

{"atoms": ["C", "C", "C", "C", "C", "C", "C", "C", "O", "O", "C", "C", "O", "H", "H", "H", "H", "H", "H", "H", "H", "H", "H", "H", "H", "H", "H", "H", "H"],
 "positions": [[0.843, 3.009, -1.389], [-0.096, 2.358, -0.696], [-1.553, 2.47, -1.035], [0.258, 1.479, 0.471], [-0.106, 0.016, 0.239], [0.718, -0.628, -0.848], [0.239, -2.017, -1.218], [1.204, -2.861, -2.007], [-0.86, -2.418, -0.906], [0.169, -0.741, 1.436], [-0.806, -0.743, 2.366], [-0.452, -1.649, 3.506], [-1.82, -0.101, 2.271], [0.582, 3.65, -2.219], [1.89, 2.923, -1.132], [-1.751, 3.349, -1.978], [-1.957, 1.514, -1.372], [-2.13, 2.759, -0.155], [-0.29, 1.815, 1.354], [1.326, 1.547, 0.687], [-1.166, -0.088, 0.021], [1.77, -0.668, -0.554], [0.676, -0.012, -1.752], [2.032, -3.151, -1.358], [0.705, -3.75, -2.379], [1.628, -2.288, -2.833], [-1.197, -1.553, 4.286], [-0.421, -2.676, 3.147], [0.535, -1.4, 3.888]],
 "forces": [[0.7, -3.8, 4.5], [3.2, 21.3, -24.1], [-47.6, 221.0, -235.5], [-8.0, -3.3, 4.6], [1.2, -2.2, 0.6], [-0.9, 2.1, -0.1], [-1.7, -0.7, -0.6], [1.5, 1.1, -1.9], [1.0, 1.1, 0.0], [1.2, 0.7, -1.1], [0.4, -0.5, -1.3], [1.2, 0.9, 0.4], [-1.2, 0.7, 0.4], [-0.9, 0.2, 0.7], [0.7, -0.8, 0.4], [55.7, -260.1, 278.5], [-3.2, 11.1, -15.0], [-3.1, 14.0, -12.0], [1.1, -0.7, -0.7], [1.0, 1.7, -1.1], [-0.7, -0.3, -0.2], [0.4, -0.1, 0.2], [0.1, -1.3, 1.1], [0.5, -0.2, 0.1], [0.2, 0.4, 0.1], [-1.4, -1.6, 2.0], [-0.1, -0.1, 0.7], [-0.2, -0.5, -0.4], [-0.9, -0.2, -0.3]]}

C=C(C)/C=C\C=C/O:

{"atoms": ["C", "C", "C", "C", "C", "C", "C", "O", "H", "H", "H", "H", "H", "H", "H", "H", "H", "H"],
 "positions": [[0.97, -2.197, 1.722], [0.442, -1.11, 1.133], [-0.301, -0.096, 1.955], [0.613, -0.958, -0.31], [0.206, 0.014, -1.157], [-0.53, 1.234, -0.901], [-0.886, 2.113, -1.854], [-0.644, 2.028, -3.185], [1.51, -2.937, 1.148], [0.863, -2.378, 2.892], [-0.323, -0.407, 2.997], [-1.329, 0.014, 1.61], [0.176, 0.882, 1.9], [1.164, -1.774, -0.765], [0.492, -0.161, -2.19], [-0.826, 1.491, 0.1], [-1.427, 3.016, -1.615], [-0.178, 1.21, -3.374]],
 "forces": [[-24.7, -34.2, 246.5], [-3.7, 2.6, 12.3], [0.4, -1.0, 0.3], [1.6, -3.1, 2.7], [1.4, -1.8, 2.2], [-1.9, 1.4, 1.6], [-0.4, 2.2, -0.6], [-1.4, 1.4, 0.6], [1.7, -5.5, 6.5], [24.8, 40.5, -266.1], [0.1, 0.3, -1.2], [-1.0, 0.2, -0.7], [0.5, 0.5, -0.2], [0.0, -0.2, -1.0], [0.2, -0.2, -1.2], [0.5, -0.2, -0.8], [0.5, -1.4, -0.5], [1.4, -1.4, -0.6]]}